## Proton affinities (calculated, gas phase, 298.15 K, machine-learned potential, ±0.5 kcal/mol)

### NCCSCBr

| ion formed | atom | proton affinity (kcal/mol) |
| --- | --- | --- |
| [NH3+]CCSCBr | N | 221.8 |

### Cc1nc(CO)c[nH]1

| ion formed | atom | proton affinity (kcal/mol) |
| --- | --- | --- |
| Cc1[nH]cc(CO)[nH+]1 | N | 233.7 |

### COCC(=O)CC=O

| ion formed | atom | proton affinity (kcal/mol) |
| --- | --- | --- |
| COCC(=[OH+])CC=O | O | 202.0 |
| C[OH+]CC(=O)CC=O | O | 198.8 |

### C1CC2SCCC2CS1

| ion formed | atom | proton affinity (kcal/mol) |
| --- | --- | --- |
| C1CC2C[SH+]CCC2S1 | S | 204.4 |
| C1CC2[SH+]CCC2CS1 | S | 204.1 |

### CCN(C)C(=O)CCN

| ion formed | atom | proton affinity (kcal/mol) |
| --- | --- | --- |
| CCN(C)C(=[OH+])CCN | O | 234.7 |
| CCN(C)C(=O)CC[NH3+] | N | 234.7 |

### NCNc1c[nH]nn1

| ion formed | atom | proton affinity (kcal/mol) |
| --- | --- | --- |
| NCNc1c[nH]n[nH+]1 | N | 228.8 |
| [NH3+]CNc1c[nH]nn1 | N | 228.0 |
| NC[NH2+]c1c[nH]nn1 | N | 216.3 |
| NCNc1c[nH][nH+]n1 | N | 213.1 |

### N#Cc1cnno1

| ion formed | atom | proton affinity (kcal/mol) |
| --- | --- | --- |
| N#Cc1c[nH+]no1 | N | 176.8 |
| [NH+]#Cc1cnno1 | N | 171.1 |
| N#Cc1cn[nH+]o1 | N | 170.0 |

### SC1=CCC1

| ion formed | atom | proton affinity (kcal/mol) |
| --- | --- | --- |
| [SH2+]C1=CCC1 | S | 185.3 |

### C=NOC(=O)CB(O)O

| ion formed | atom | proton affinity (kcal/mol) |
| --- | --- | --- |
| C=NOC(=[OH+])CB(O)O | O | 205.1 |
| C=[NH+]OC(=O)CB(O)O | N | 204.0 |

### N#CNC(=O)NB(O)O

| ion formed | atom | proton affinity (kcal/mol) |
| --- | --- | --- |
| N#CNC(=[OH+])NB(O)O | O | 197.1 |
| [NH+]#CNC(=O)NB(O)O | N | 193.2 |
| N#CNC(=O)NB(O)[OH2+] | O | 170.2 |

### CC(C)(C)C=CO

| ion formed | atom | proton affinity (kcal/mol) |
| --- | --- | --- |
| CC(C)(C)C=C[OH2+] | O | 180.5 |

### Cc1nnncc1C=O

| ion formed | atom | proton affinity (kcal/mol) |
| --- | --- | --- |
| Cc1n[nH+]ncc1C=O | N | 208.5 |
| Cc1[nH+]nncc1C=O | N | 207.0 |
| Cc1nn[nH+]cc1C=O | N | 206.1 |
| Cc1nnncc1C=[OH+] | O | 177.8 |